# Computed bonds broken and formed (isolated molecules, 298.15 K, bond dissociation enthalpies in kJ/mol, from a machine-learned potential, ±2 kJ/mol)

Cc1ccc2cc(CN)oc2c1 + ammonia, N -> NCc1cc2ccc(N)cc2o1 + methane, C: ΔH 9.3 kJ/mol
  broken: C-C in Cc1ccc2cc(CN)oc2c1 432.2, N-H in ammonia, N 448.6
  formed: C-N in NCc1cc2ccc(N)cc2o1 433.5, C-H in methane, C 438.0